Heats of reaction (calculated, isolated molecules, 298.15 K, ±2 kJ/mol):

| reaction | type | heat of reaction (kJ/mol) | Gibbs energy of reaction (kJ/mol) |
| --- | --- | --- | --- |
| O=C(O)C1CCC1S + [H][H] ⇌ CC(S)C(C)C(=O)O | opening of the four-membered ring with hydrogen | -140.7 | -109.7 |
| O=C(O)C1CCC1S + [H][H] ⇌ O=C(O)CCCCS | opening of the four-membered ring with hydrogen | -133.6 | -103.5 |
| O=C(O)C1CCC1S + C ⇌ CC1CCC1S + O=CO | exchange of groups with methane | 34.7 | 26.9 |
| O=C(O)C1CCC1S + CN ⇌ CNC(=O)C1CCC1S + O | condensation of the acid with methylamine | -33.8 | -31.6 |
| O=CC1CCC1 + [H][H] ⇌ OCC1CCC1 | hydrogenation of the C=O bond | -70.6 | -34.3 |
| O=CC1CCC1 + CO ⇌ COC(O)C1CCC1 | addition of methanol to the carbonyl group | -51.0 | 1.8 |
| O=CC1CCC1 + C ⇌ C=O + CC1CCC1 | exchange of groups with methane | 42.9 | 38.8 |
| O=CC1CCC1 + ClCl ⇌ O=CC1CCC1Cl + Cl | chlorination of a saturated carbon | -131.4 | -130.7 |